# Vibrations, calculated (gas phase, harmonic)

## C[P@@](CC(F)(F)F)[C@@H]1CSCC[C@H]2CCCO[C@@H]21, C12H20F3OPS

Harmonic vibrations (cm^-1): 27, 44, 47, 82, 94, 115, 131, 145, 159, 194, 200, 226, 237, 264, 284, 301, 309, 350, 363, 373, 386, 414, 429, 462, 507, 537, 541, 568, 638, 658, 668, 702, 737, 750, 792, 814, 816, 843, 863, 884, 895, 905, 909, 923, 932, 963, 987, 1016, 1037, 1058, 1086, 1102, 1107, 1118, 1146, 1148, 1171, 1189, 1206, 1210, 1216, 1244, 1261, 1262, 1287, 1303, 1307, 1312, 1328, 1331, 1333, 1340, 1350, 1367, 1383, 1386, 1400, 1407, 1415, 1458, 1467, 1472, 1476, 1484, 1485, 1489, 1497, 1511, 2955, 2992, 3011, 3018, 3024, 3029, 3034, 3037, 3038, 3056, 3064, 3067, 3072, 3089, 3095, 3104, 3110, 3114, 3134, 3142
Zero-point energy: 824 kJ/mol
Entropy at 298.15 K (vibrations below 60 cm^-1 counted as 60): 576.0 J/(mol K)
Rotational constants (GHz): 0.496, 0.226, 0.175

## C[P@@](CC(F)(F)F)[C@@H]1CSCC[C@H]2CCCO[C@H]21, C12H20F3OPS

Harmonic vibrations (cm^-1): 30, 34, 41, 58, 87, 120, 141, 152, 173, 207, 229, 233, 250, 268, 272, 297, 308, 336, 352, 372, 377, 422, 462, 479, 528, 538, 540, 583, 652, 655, 694, 704, 734, 757, 772, 811, 815, 859, 863, 872, 879, 899, 920, 922, 932, 967, 983, 998, 1046, 1070, 1076, 1084, 1092, 1126, 1140, 1148, 1166, 1179, 1186, 1213, 1222, 1247, 1263, 1266, 1291, 1298, 1309, 1312, 1327, 1329, 1334, 1336, 1358, 1367, 1383, 1390, 1401, 1420, 1426, 1456, 1465, 1473, 1475, 1485, 1491, 1496, 1500, 1509, 2903, 2973, 3026, 3036, 3040, 3048, 3049, 3052, 3057, 3059, 3066, 3076, 3083, 3093, 3096, 3108, 3115, 3122, 3134, 3136
Zero-point energy: 825 kJ/mol
Entropy at 298.15 K (vibrations below 60 cm^-1 counted as 60): 575.2 J/(mol K)
Rotational constants (GHz): 0.583, 0.195, 0.159